Conformers, computed (isolated molecules, atoms numbered as in the SMILES, hydrogens last, machine-learned potential, ±0.004 eV):

**CN[C@]12CCC[C@H](C(F)(F)F)C[C@H]1CC[C@H](C)C2**

| conformer | shape | ΔE (eV) |
| --- | --- | --- |
| 1 | C1-N2-C3-C4 -59°; C6-C7-C8-F9 -67°; N2 on C3 equatorial; C4 on C3 axial; C12 on C13 equatorial; C17 on C16 equatorial | 0.000 |
| 2 | C1-N2-C3-C4 169°; C6-C7-C8-F9 180°; N2 on C3 equatorial; C4 on C3 axial; C12 on C13 equatorial; C17 on C16 equatorial | 0.008 |
| 3 | C1-N2-C3-C4 -60°; C6-C7-C8-F9 -51°; N2 on C3 axial; C4 on C3 equatorial; C12 on C13 axial; C17 on C16 axial | 0.160 |

**CN[C@]12CCC[C@H](C(F)(F)F)C[C@H]1CC[C@@H](C)C2**

| conformer | shape | ΔE (eV) |
| --- | --- | --- |
| 1 | C1-N2-C3-C4 -77°; C6-C7-C8-F9 -50°; N2 on C3 axial; C4 on C3 equatorial; C12 on C13 axial; C17 on C16 equatorial | 0.000 |
| 2 | C1-N2-C3-C4 -63°; C6-C7-C8-F9 -179°; N2 on C3 axial; C4 on C3 equatorial; C12 on C13 axial; C17 on C16 equatorial | 0.017 |
| 3 | C1-N2-C3-C4 -54°; C6-C7-C8-F9 52° | 0.084 |
| 4 | C1-N2-C3-C4 60°; C6-C7-C8-F9 -178°; N2 on C3 axial; C4 on C3 equatorial; C12 on C13 axial; C17 on C16 equatorial | 0.117 |
| 5 | C1-N2-C3-C4 -164°; C6-C7-C8-F9 -68° | 0.151 |

**CN[C@]12CCC[C@H](C(F)(F)F)C[C@@H]1CC[C@@H](C)C2**

| conformer | shape | ΔE (eV) |
| --- | --- | --- |
| 1 | C1-N2-C3-C4 -70°; C6-C7-C8-F9 -61°; N2 on C3 axial; C4 on C3 equatorial; C12 on C13 equatorial; C17 on C16 equatorial | 0.000 |
| 2 | C1-N2-C3-C4 -58°; C6-C7-C8-F9 173°; N2 on C3 axial; C4 on C3 equatorial; C12 on C13 equatorial; C17 on C16 equatorial | 0.044 |
| 3 | C1-N2-C3-C4 65°; C6-C7-C8-F9 -66°; N2 on C3 axial; C4 on C3 equatorial; C12 on C13 equatorial; C17 on C16 equatorial | 0.119 |
| 4 | C1-N2-C3-C4 -152°; C6-C7-C8-F9 179°; N2 on C3 axial; C4 on C3 equatorial; C12 on C13 equatorial; C17 on C16 equatorial | 0.238 |
| 5 | C1-N2-C3-C4 91°; C6-C7-C8-F9 177°; N2 on C3 axial; C4 on C3 equatorial; C12 on C13 equatorial; C17 on C16 equatorial | 0.277 |

**CN[C@]12CCC[C@H](CO)[C@]1(O)NC[C@@H]2NOC(C)C**

| conformer | shape | ΔE (eV) |
| --- | --- | --- |
| 1 | C1-N2-C3-C4 -52°; C6-C7-C8-O9 77°; C7-C8-O9-H33 -76°; C7-C10-O11-H34 -49°; C13-C14-N15-O16 68°; N2 on C3 axial; C14 on C3 equatorial; C8 on C7 axial; O11 on C10 axial; N12 on C10 equatorial | 0.000 |
| 2 | C1-N2-C3-C4 -29°; C6-C7-C8-O9 -69°; C7-C8-O9-H33 3°; C7-C10-O11-H34 -83°; C13-C14-N15-O16 -61°; hydrogen bond N2-H···O16 2.10 Å; hydrogen bond O9-H···N2 1.82 Å | 0.007 |
| 3 | C1-N2-C3-C4 -22°; C6-C7-C8-O9 -68°; C7-C8-O9-H33 -1°; C7-C10-O11-H34 -78°; C13-C14-N15-O16 170°; hydrogen bond O9-H···N2 1.80 Å | 0.025 |
| 4 | C1-N2-C3-C4 -32°; C6-C7-C8-O9 165°; C7-C8-O9-H33 51°; C7-C10-O11-H34 -72°; C13-C14-N15-O16 58°; hydrogen bond O9-H···N12 2.08 Å | 0.074 |
| 5 | C1-N2-C3-C4 -38°; C6-C7-C8-O9 164°; C7-C8-O9-H33 51°; C7-C10-O11-H34 -69°; C13-C14-N15-O16 55°; hydrogen bond O9-H···N12 2.13 Å | 0.133 |

**CN[C@]12CCC[C@@H](CO)[C@]1(O)NC[C@@H]2NOC(C)C**

| conformer | shape | ΔE (eV) |
| --- | --- | --- |
| 1 | C1-N2-C3-C4 -39°; C6-C7-C8-O9 111°; C7-C8-O9-H33 56°; C7-C10-O11-H34 -57°; C13-C14-N15-O16 179°; N2 on C3 axial; C14 on C3 equatorial; C8 on C7 equatorial; O11 on C10 axial; N12 on C10 equatorial; hydrogen bond O9-H···N12 2.04 Å; hydrogen bond O11-H···O9 1.92 Å | 0.000 |
| 2 | C1-N2-C3-C4 -50°; C6-C7-C8-O9 176°; C7-C8-O9-H33 54°; C7-C10-O11-H34 -72°; C13-C14-N15-O16 -180°; N2 on C3 axial; C14 on C3 equatorial; C8 on C7 equatorial; O11 on C10 axial; N12 on C10 equatorial; hydrogen bond N12-H···O9 2.30 Å | 0.060 |
| 3 | C1-N2-C3-C4 -52°; C6-C7-C8-O9 -175°; C7-C8-O9-H33 -53°; C7-C10-O11-H34 -90°; C13-C14-N15-O16 71°; N2 on C3 axial; C14 on C3 equatorial; C8 on C7 equatorial; O11 on C10 axial; N12 on C10 equatorial; hydrogen bond O9-H···N12 2.07 Å | 0.066 |
| 4 | C1-N2-C3-C4 -52°; C6-C7-C8-O9 61°; C7-C8-O9-H33 169°; C7-C10-O11-H34 -49°; C13-C14-N15-O16 68°; N2 on C3 axial; C14 on C3 equatorial; C8 on C7 equatorial; O11 on C10 axial; N12 on C10 equatorial; hydrogen bond O11-H···O9 1.91 Å | 0.178 |
| 5 | C1-N2-C3-C4 163°; C6-C7-C8-O9 62°; C7-C8-O9-H33 171°; C7-C10-O11-H34 -55°; C13-C14-N15-O16 167°; N2 on C3 axial; C14 on C3 equatorial; C8 on C7 equatorial; O11 on C10 axial; N12 on C10 equatorial; hydrogen bond O11-H···O9 1.98 Å; hydrogen bond N15-H···N2 2.25 Å | 0.217 |

**CN[C@]12CCC[C@H](Cl)C[C@H](C(F)(F)F)[C@@H]1CCC2**

| conformer | shape | ΔE (eV) |
| --- | --- | --- |
| 1 | C1-N2-C3-C4 -61°; C9-C10-C11-F12 162° | 0.000 |
| 2 | C1-N2-C3-C4 -61°; C9-C10-C11-F12 177° | 0.041 |
| 3 | C1-N2-C3-C4 -62°; C9-C10-C11-F12 63° | 0.062 |
| 4 | C1-N2-C3-C4 -68°; C9-C10-C11-F12 -178° | 0.082 |
| 5 | C1-N2-C3-C4 -59°; C9-C10-C11-F12 176° | 0.179 |